## Calculated bonds broken and formed (isolated molecules, 298.15 K, bond dissociation enthalpies in kJ/mol, ±3 kJ/mol)

CC(=O)Oc1nc2ccc(S)cc2[nH]1 + chlorine, ClCl -> O=C(CCl)Oc1nc2ccc(S)cc2[nH]1 + hydrogen chloride, Cl
Broken: C-H in CC(=O)Oc1nc2ccc(S)cc2[nH]1 411, Cl-Cl in chlorine, ClCl 242
Formed: C-Cl in O=C(CCl)Oc1nc2ccc(S)cc2[nH]1 313, H-Cl in hydrogen chloride, Cl 431
ΔH = 653 - 744 = -91 kJ/mol